**Computed isomers (isolated molecules, 298.15 K)**

C9H17NO (±2 kJ/mol):

isomer	relative enthalpy (kJ/mol)
CCC1CCN(C(C)=O)CC1	0
CCN1CCC(C(C)=O)CC1	70
CC(C)N1CCC(C=O)CC1	95
C=CN1CCO[C@@H](C(C)C)C1	150
OCN1CCC(C2CC2)CC1	158
CC[C@@H]1CN(C2CC2)CCO1	191
COC1CCN(C2CC2)CC1	205
CON1CCC(C2CC2)CC1	306

C8H10N2O2 (±0.9 kJ/mol):

isomer	relative enthalpy (kJ/mol)
CCOc1ccc(/C=N/O)nc1	0
CCOc1ccc(/C=N\O)nc1	4

C10H10FNO2 (±1 kJ/mol):

isomer	relative enthalpy (kJ/mol)
O=[N+]([O-])[C@@H]1CC[C@H]1c1ccc(F)cc1	0
O=[N+]([O-])[C@@H]1CC[C@@H]1c1ccc(F)cc1	6

C14H24N2O3S (±1.3 kJ/mol):

isomer	relative enthalpy (kJ/mol)
CC(C)(C)[C@@H]1CC[C@@H](S(N)(=O)=O)[C@H](Cc2cnoc2)C1	0
CC(C)(C)[C@@H]1CC[C@@H](S(N)(=O)=O)[C@@H](Cc2cnoc2)C1	6
CC(C)(C)[C@@H]1CC[C@H](S(N)(=O)=O)[C@@H](Cc2cnoc2)C1	8
CC(C)(C)[C@@H]1CC[C@H](S(N)(=O)=O)[C@H](Cc2cnoc2)C1	12

C6H10S2 (±0.8 kJ/mol):

isomer	relative enthalpy (kJ/mol)
CS/C=C\C=C/SC	0
CS/C=C\C=C\SC	2
CS/C=C/C=C/SC	2

C7H15N3O2 (±2 kJ/mol):

isomer	relative enthalpy (kJ/mol)
CC(C)CNC(=O)NCC(N)=O	0
CCCNC(=O)[C@@H](N)NC(C)=O	20
CC(=O)NC[C@@H](CN)NC(C)=O	30
CC(=O)C[C@@H](N)C(=O)NCCN	95
CN(C)[C@@]1(N)NCC[C@H]1C(=O)O	124
COC1(N)CN(CNC(C)=O)C1	237
CN(C)[C@@H](N)C(=O)NC[C@H]1CO1	259
N[C@@H]1C[C@@H](/C=N\O)CN[C@@H]1CO	314

C4H6BrClO (±0.7 kJ/mol):

isomer	relative enthalpy (kJ/mol)
Cl[C@@H]1C[C@@H](Br)CO1	0
Cl[C@@H]1C[C@H](Br)CO1	4

C12H23F3N6O2Si (±1.4 kJ/mol):

isomer	relative enthalpy (kJ/mol)
C[C@@H](Oc1c(C(F)(F)F)cnn1C)[C@H](NNC=O)[Si](C)(C)CNN	0
C[C@@H](Oc1c(C(F)(F)F)cnn1C)[C@@H](NNC=O)[Si](C)(C)CNN	4